**Proton affinities, calculated (isolated molecules, 298.15 K, ±1.9 kJ/mol)**

C=CC(OC)SC#N

| ion formed | atom | proton affinity (kJ/mol) |
| --- | --- | --- |
| C=CC([OH+]C)SC#N | O | 766 |

C=CCNC(=O)CCO

| ion formed | atom | proton affinity (kJ/mol) |
| --- | --- | --- |
| C=CCNC(=[OH+])CCO | O | 927 |

O=C1CCC(C(F)F)N1

| ion formed | atom | proton affinity (kJ/mol) |
| --- | --- | --- |
| [OH+]=C1CCC(C(F)F)N1 | O | 876 |

CC(=O)C1(S)CC1

| ion formed | atom | proton affinity (kJ/mol) |
| --- | --- | --- |
| CC(=[OH+])C1(S)CC1 | O | 860 |
| CC(=O)C1([SH2+])CC1 | S | 764 |

C=C(C)C1CCCC1=O

| ion formed | atom | proton affinity (kJ/mol) |
| --- | --- | --- |
| C=C(C)C1CCCC1=[OH+] | O | 855 |

CCCC(=O)C(=O)O

| ion formed | atom | proton affinity (kJ/mol) |
| --- | --- | --- |
| CCCC(=[OH+])C(=O)O | O | 783 |
| CCCC(=O)C(O)=[OH+] | O | 779 |
| CCCC(=O)C(=O)[OH2+] | O | 706 |

Oc1cccc(Br)c1

| ion formed | atom | proton affinity (kJ/mol) |
| --- | --- | --- |
| [OH2+]c1cccc(Br)c1 | O | 726 |